Reaction enthalpies from bond strengths, computed (gas phase, 298.15 K, bond dissociation enthalpies in kcal/mol, ±0.6 kcal/mol)

C=NOC(=O)Cc1ccc(OC)cc1 + hydrogen ([H][H]) → COc1ccc(CC=O)cc1 + C=NO: ΔH 2.5 kcal/mol
  broken: C-O in C=NOC(=O)Cc1ccc(OC)cc1 71.6, H-H in hydrogen ([H][H]) 104.1
  formed: C-H in COc1ccc(CC=O)cc1 89.4, O-H in C=NO 83.8